Calculated positions (Å), relaxed positions (Å), forces (kJ/mol/Å, ±0.9) and work on the way back, half of force times distance (kJ/mol), distorted molecules. Atoms in the order of the SMILES, hydrogens last

**N[C@H](Cc1ccc(C(F)(F)F)cc1)B(O)O**

atom	x (Å)	y (Å)	z (Å)	x0 (Å)	y0 (Å)	z0 (Å)	Fx (kJ/mol/Å)	Fy (kJ/mol/Å)	Fz (kJ/mol/Å)	work (kJ/mol)
N1	-1.457	0.259	-1.997	-1.451	0.250	-2.027	101.7	-126.6	-171.2	3.4
C2	-1.880	0.702	-0.716	-1.898	0.712	-0.702	-109.7	93.4	101.7	2.2
C3	-1.513	-0.189	0.460	-1.503	-0.200	0.471	33.2	-29.8	111.1	0.9
C4	0.005	-0.353	0.581	-0.013	-0.339	0.605	-127.2	86.4	49.8	2.3
C5	0.648	-1.442	0.058	0.661	-1.440	0.079	-10.1	4.8	37.6	0.3
C6	2.022	-1.508	0.186	2.047	-1.536	0.157	34.0	-191.1	-125.9	4.9
C7	2.750	-0.540	0.782	2.772	-0.523	0.768	180.6	127.5	66.8	2.6
C8	4.293	-0.586	0.832	4.268	-0.593	0.813	-228.5	-11.4	-220.9	5.0
F9	4.745	0.019	1.872	4.765	0.002	1.903	92.9	76.2	145.8	2.5
F10	4.720	-1.831	0.804	4.713	-1.854	0.808	53.8	-69.2	13.1	0.6
F11	4.818	0.030	-0.273	4.824	0.018	-0.246	-14.9	-22.7	58.4	0.9
C12	2.120	0.583	1.321	2.116	0.583	1.301	-1.3	-60.0	-49.0	0.5
C13	0.762	0.658	1.204	0.735	0.669	1.218	-124.5	48.3	14.6	2.0
B14	-3.466	1.004	-0.774	-3.454	1.015	-0.776	107.1	5.9	-39.9	0.7
O15	-4.139	1.144	0.397	-4.173	1.142	0.372	-109.7	23.4	-51.1	2.5
O16	-4.045	1.173	-1.998	-4.053	1.167	-1.985	51.8	-25.8	-32.2	-0.3
H17	-1.727	-0.720	-2.167	-1.719	-0.718	-2.162	0.1	56.2	15.7	0.1
H18	-0.435	0.248	-2.115	-0.442	0.273	-2.095	-61.4	18.4	20.6	0.7
H19	-1.414	1.693	-0.559	-1.414	1.683	-0.539	-10.4	-24.3	6.2	0.2
H20	-1.983	-1.187	0.333	-1.954	-1.185	0.326	24.7	43.0	1.4	0.4
H21	-1.946	0.237	1.413	-1.926	0.212	1.388	49.3	-36.2	-95.7	2.1
H22	0.073	-2.249	-0.359	0.097	-2.238	-0.384	4.7	-17.7	-23.8	0.3
H23	2.520	-2.367	-0.258	2.558	-2.398	-0.249	7.6	14.1	20.9	0.0
H24	2.671	1.367	1.773	2.684	1.364	1.787	41.3	45.9	36.7	0.5
H25	0.230	1.523	1.615	0.227	1.526	1.640	19.4	-32.6	-15.7	-0.3
H26	-5.065	1.381	0.192	-5.091	1.359	0.196	61.9	-17.1	36.9	-0.5
H27	-3.354	1.016	-2.692	-3.380	1.050	-2.667	-66.5	21.0	87.9	2.3

Sum of the work: 36.9 kJ/mol. Energy above the relaxed shape: 36.5 kJ/mol

**C/N=C(/CC#N)CCF**

atom	x (Å)	y (Å)	z (Å)	x0 (Å)	y0 (Å)	z0 (Å)	Fx (kJ/mol/Å)	Fy (kJ/mol/Å)	Fz (kJ/mol/Å)	work (kJ/mol)
C1	2.465	-0.652	0.209	2.466	-0.682	0.200	7.9	-179.9	-16.8	2.8
N2	1.457	0.067	0.931	1.456	0.052	0.952	213.7	44.4	142.7	1.1
C3	0.294	0.105	0.541	0.268	0.102	0.512	-299.3	-4.3	-164.9	6.3
C4	-0.726	0.911	1.344	-0.714	0.916	1.334	49.6	55.7	-51.5	0.7
C5	-1.931	0.185	1.648	-1.941	0.170	1.615	-108.6	-69.8	-19.5	1.4
N6	-2.911	-0.424	1.782	-2.899	-0.451	1.794	48.1	28.0	5.5	-0.1
C7	-0.263	-0.568	-0.717	-0.264	-0.558	-0.738	81.2	198.4	-99.0	2.0
C8	-1.159	0.356	-1.585	-1.149	0.350	-1.561	161.1	-34.4	139.4	2.6
F9	-0.438	1.500	-1.881	-0.447	1.507	-1.880	-7.8	12.3	-19.1	0.1
H10	3.414	-0.636	0.771	3.396	-0.658	0.759	-48.2	0.4	-28.4	0.6
H11	2.131	-1.749	0.094	2.183	-1.724	0.047	68.3	145.0	3.9	3.5
H12	2.630	-0.228	-0.786	2.641	-0.224	-0.775	1.3	-7.9	8.7	0.0
H13	-0.252	1.192	2.255	-0.226	1.195	2.265	42.0	26.5	72.2	0.9
H14	-0.990	1.848	0.819	-0.981	1.828	0.798	9.1	-44.5	6.4	0.4
H15	0.538	-0.958	-1.341	0.557	-0.914	-1.354	7.0	13.6	4.9	0.3
H16	-0.847	-1.376	-0.450	-0.860	-1.429	-0.448	-130.4	-179.2	73.2	5.7
H17	-2.033	0.635	-1.048	-2.050	0.649	-1.026	-75.7	34.0	37.2	1.3
H18	-1.431	-0.137	-2.481	-1.436	-0.131	-2.494	-19.2	-38.6	-94.9	0.5

Sum of the work: 30.1 kJ/mol. Energy above the relaxed shape: 29.8 kJ/mol